**Bond dissociation enthalpies (computed, isolated molecules, 298.15 K, ±2 kJ/mol)**

**C#Cc1nc(C(=O)OC)cs1**

| bond | radicals formed | bond dissociation enthalpy (kJ/mol) |
| --- | --- | --- |
| C-C | [C]#C + COC(=O)c1cs[c]n1 | 572.1 |
| C-H | [C]#Cc1nc(C(=O)OC)cs1 + [H] (hydrogen atom) | 550.6 |
| C-H | C#Cc1nc(C(=O)OC)[c]s1 + [H] (hydrogen atom) | 501.5 |
| C-C | C#Cc1n[c]cs1 + CO[C]=O | 449.5 |
| C-O | C#Cc1nc([C]=O)cs1 + C[O] (methoxy radical) | 421.3 |
| C-H | C#Cc1nc(C(=O)O[CH2])cs1 + [H] (hydrogen atom) | 415.2 |
| C-O | C#Cc1nc(C([O])=O)cs1 + [CH3] (methyl radical) | 370.4 |

**c1cc2c(cn1)CSCC2**

| bond | radicals formed | bond dissociation enthalpy (kJ/mol) |
| --- | --- | --- |
| C-H | [c]1cncc2c1CCSC2 + [H] (hydrogen atom) | 472.2 |
| C-H | [c]1cc2c(cn1)CSCC2 + [H] (hydrogen atom) | 451.0 |
| C-H | [c]1nccc2c1CSCC2 + [H] (hydrogen atom) | 446.4 |
| C-H | [CH]1Cc2ccncc2CS1 + [H] (hydrogen atom) | 383.4 |
| C-H | [CH]1CSCc2cnccc21 + [H] (hydrogen atom) | 365.0 |
| C-H | [CH]1SCCc2ccncc21 + [H] (hydrogen atom) | 335.9 |

**COC(=O)CNS(=O)(=O)c1cccc(SC)c1**

| bond | radicals formed | bond dissociation enthalpy (kJ/mol) |
| --- | --- | --- |
| C-H | COC(=O)CNS(=O)(=O)c1[c]ccc(SC)c1 + [H] (hydrogen atom) | 479.8 |
| C-H | COC(=O)CNS(=O)(=O)c1cc[c]c(SC)c1 + [H] (hydrogen atom) | 474.3 |
| C-H | COC(=O)CNS(=O)(=O)c1[c]c(SC)ccc1 + [H] (hydrogen atom) | 473.8 |
| C-H | COC(=O)CNS(=O)(=O)c1c[c]cc(SC)c1 + [H] (hydrogen atom) | 473.0 |
| N-H | COC(=O)C[N]S(=O)(=O)c1cccc(SC)c1 + [H] (hydrogen atom) | 443.6 |
| C-O | C[O] (methoxy radical) + CSc1cccc(S(=O)(=O)NC[C]=O)c1 | 427.6 |
| C-H | [CH2]OC(=O)CNS(=O)(=O)c1cccc(SC)c1 + [H] (hydrogen atom) | 419.3 |
| C-H | [CH2]Sc1cccc(S(=O)(=O)NCC(=O)OC)c1 + [H] (hydrogen atom) | 396.9 |
| C-O | [CH3] (methyl radical) + CSc1cccc(S(=O)(=O)NCC([O])=O)c1 | 378.3 |
| C-C | CO[C]=O + [CH2]NS(=O)(=O)c1cccc(SC)c1 | 375.1 |
| C-S | COC(=O)CNS(=O)(=O)c1c[c]ccc1 + C[S] | 366.2 |
| C-H | COC(=O)[CH]NS(=O)(=O)c1cccc(SC)c1 + [H] (hydrogen atom) | 362.6 |
| C-S | COC(=O)CN[S](=O)=O + CSc1c[c]ccc1 | 362.1 |
| C-N | [CH2]C(=O)OC + CSc1cccc(S([NH])(=O)=O)c1 | 362.0 |
| N-S | COC(=O)C[NH] + CSc1cccc([S](=O)=O)c1 | 314.3 |
| C-S | COC(=O)CNS(=O)(=O)c1cccc([S])c1 + [CH3] (methyl radical) | 291.5 |

**C=CCN=CCC(=O)O**

| bond | radicals formed | bond dissociation enthalpy (kJ/mol) |
| --- | --- | --- |
| O-H | C=CCN=CCC([O])=O + [H] (hydrogen atom) | 466.9 |
| C-H | [CH]=CCN=CCC(=O)O + [H] (hydrogen atom) | 466.8 |
| C-O | C=CCN=CC[C]=O + [OH] (hydroxyl radical) | 462.7 |
| C-H | C=[C]CN=CCC(=O)O + [H] (hydrogen atom) | 457.6 |
| C-H | C=CCN=[C]CC(=O)O + [H] (hydrogen atom) | 412.9 |
| C-C | [CH]=C (vinyl radical) + [CH2]N=CCC(=O)O | 375.6 |
| C-C | [CH]=NCC=C + [CH2]C(=O)O | 363.6 |
| C-H | C=CCN=C[CH]C(=O)O + [H] (hydrogen atom) | 361.7 |
| C-C | [CH2]C=NCC=C + O=[C]O | 343.7 |
| C-H | C=C[CH]N=CCC(=O)O + [H] (hydrogen atom) | 328.9 |
| C-N | [CH2]C=C (allyl radical) + [N]=CCC(=O)O | 260.6 |